Computed conformers (gas phase, atoms numbered as in the SMILES, hydrogens last, ±0.1 kcal/mol)

CS[C@H](O)OCC[C@H]1CC[C@H](C(F)F)[C@H](C(C)C)[C@H](Cl)C1

conformer	shape	relative energy (kcal/mol)
1	C1-S2-C3-O4 -68°; S2-C3-O4-H26 -50°; S2-C3-O5-C6 -76°; C3-O5-C6-C7 179°; O5-C6-C7-C8 62°	0.00
2	C1-S2-C3-O4 173°; S2-C3-O4-H26 -59°; S2-C3-O5-C6 -170°; C3-O5-C6-C7 -143°; O5-C6-C7-C8 64°	1.10
3	C1-S2-C3-O4 -66°; S2-C3-O4-H26 -53°; S2-C3-O5-C6 -79°; C3-O5-C6-C7 -178°; O5-C6-C7-C8 56°	3.55
4	C1-S2-C3-O4 -62°; S2-C3-O4-H26 -41°; S2-C3-O5-C6 70°; C3-O5-C6-C7 -173°; O5-C6-C7-C8 57°	4.34

CS[C@H](O)OCC[C@H]1CC[C@@H](C(F)F)[C@H](C(C)C)[C@H](Cl)C1

conformer	shape	relative energy (kcal/mol)
1	C1-S2-C3-O4 71°; S2-C3-O4-H26 -59°; S2-C3-O5-C6 -164°; C3-O5-C6-C7 173°; O5-C6-C7-C8 -54°	0.00
2	C1-S2-C3-O4 -61°; S2-C3-O4-H26 -56°; S2-C3-O5-C6 -164°; C3-O5-C6-C7 105°; O5-C6-C7-C8 -65°	0.06
3	C1-S2-C3-O4 59°; S2-C3-O4-H26 -160°; S2-C3-O5-C6 -70°; C3-O5-C6-C7 -171°; O5-C6-C7-C8 58°	0.69
4	C1-S2-C3-O4 169°; S2-C3-O4-H26 -54°; S2-C3-O5-C6 -169°; C3-O5-C6-C7 178°; O5-C6-C7-C8 55°	0.87
5	C1-S2-C3-O4 -62°; S2-C3-O4-H26 -40°; S2-C3-O5-C6 70°; C3-O5-C6-C7 -175°; O5-C6-C7-C8 -176°	1.35

CS[C@H](O)OCC[C@@H]1CC[C@H](C(F)F)[C@H](C(C)C)[C@H](Cl)C1

conformer	shape	relative energy (kcal/mol)
1	C1-S2-C3-O4 -60°; S2-C3-O4-H26 -51°; S2-C3-O5-C6 -166°; C3-O5-C6-C7 179°; O5-C6-C7-C8 57°	0.00
2	C1-S2-C3-O4 -60°; S2-C3-O4-H26 -50°; S2-C3-O5-C6 -170°; C3-O5-C6-C7 -180°; O5-C6-C7-C8 59°	0.01
3	C1-S2-C3-O4 172°; S2-C3-O4-H26 -56°; S2-C3-O5-C6 -170°; C3-O5-C6-C7 177°; O5-C6-C7-C8 178°	0.74
4	C1-S2-C3-O4 57°; S2-C3-O4-H26 -159°; S2-C3-O5-C6 -70°; C3-O5-C6-C7 -174°; O5-C6-C7-C8 -65°	2.09
5	C1-S2-C3-O4 179°; S2-C3-O4-H26 166°; S2-C3-O5-C6 59°; C3-O5-C6-C7 153°; O5-C6-C7-C8 -68°	2.18

CC#C[C@H]1CC[C@H]1[C@@H]1CO1

conformer	shape	relative energy (kcal/mol)
1	C6-C7-C8-C9 -99°	0.00
2	C6-C7-C8-C9 16°	0.04
3	C6-C7-C8-C9 -101°	0.50
4	C6-C7-C8-C9 21°	0.73
5	C6-C7-C8-C9 141°	1.83